Calculated positions (Å) and forces (eV/Å, ±0.009), one bond to hydrogen stretched or pressed. Atoms in the order of the SMILES, hydrogens last

molecule	bond	relaxed length (Å)	length (Å)	force on H, away from its neighbour (eV/Å)	energy above the relaxed shape (eV)
CS(=O)(=O)[C@H](C=O)C[SiH3]	C1–H11	1.086	1.304	-4.089	0.542
COC/C=C\c1cccc(C=O)c1	C1–H14	1.095	1.314	-3.726	0.505
OCC[C@H](O)[C@@H](O)[C@@H]1CO1	O5–H17	0.965	1.158	-4.865	0.591
FC(F)(F)OCCCC1CC1	C8–H17	1.093	1.420	-4.314	0.964
COC(=O)[C@H]1C[C@H]1/C=C/CN	C1–H13	1.086	1.413	-4.527	1.003
CC(=O)[C@H]1C(=O)N[C@H]1C(C)(C)C	C1–H13	1.085	0.999	3.794	0.151
OB(O)C(O)(O)Cc1ccccc1	C7–H19	1.095	1.422	-4.267	0.950

CS(=O)(=O)[C@H](C=O)C[SiH3]:

atom x y z Fx Fy Fz
C1 -2.063 -1.152 0.632 -1.326 1.050 -3.156
S2 -1.203 0.195 1.382 -0.084 0.129 -0.181
O3 -2.101 1.310 1.472 0.039 -0.019 0.031
O4 -0.536 -0.294 2.551 -0.018 -0.047 -0.004
C5 0.061 0.644 0.176 -0.009 0.023 0.030
C6 -0.654 1.212 -1.038 0.005 0.014 0.038
O7 -0.722 0.616 -2.084 0.006 0.000 -0.046
C8 1.009 -0.502 -0.136 -0.006 -0.003 -0.013
Si9 2.617 0.075 -0.921 0.012 0.012 0.007
H10 -2.863 -1.397 1.327 -0.105 0.043 -0.127
H11 -2.553 -0.772 -0.515 1.540 -1.204 3.591
H12 -1.388 -1.995 0.520 -0.049 0.032 -0.155
H13 0.551 1.468 0.708 -0.003 -0.011 -0.011
H14 -1.135 2.189 -0.896 -0.001 0.000 -0.003
H15 0.521 -1.204 -0.814 -0.007 -0.004 -0.008
H16 1.251 -1.030 0.787 0.007 -0.002 0.012
H17 3.463 -1.092 -1.226 0.002 -0.008 -0.002
H18 2.349 0.835 -2.155 -0.003 0.001 -0.003
H19 3.315 0.957 0.036 0.001 -0.004 0.000

COC/C=C\c1cccc(C=O)c1:

atom x y z Fx Fy Fz
C1 -1.508 -2.600 -1.602 2.994 0.449 -0.275
O2 -1.943 -1.611 -0.695 0.274 -0.269 -0.282
C3 -1.320 -1.774 0.570 0.001 -0.003 0.084
C4 -1.815 -0.725 1.512 -0.006 0.027 0.003
C5 -1.222 0.454 1.739 -0.018 -0.020 0.013
C6 -0.016 0.975 1.079 0.013 0.017 -0.021
C7 0.890 1.749 1.809 -0.017 -0.012 -0.005
C8 2.047 2.254 1.222 0.029 0.010 0.006
C9 2.313 2.007 -0.116 0.008 0.008 0.006
C10 1.404 1.259 -0.864 0.018 0.005 -0.006
C11 1.645 0.996 -2.299 0.015 0.010 -0.022
O12 2.619 1.375 -2.910 -0.025 -0.011 0.018
C13 0.249 0.752 -0.277 -0.019 -0.019 0.029
H14 -0.211 -2.526 -1.798 -3.678 -0.253 0.545
H15 -2.025 -2.427 -2.541 0.196 0.052 -0.044
H16 -1.748 -3.603 -1.237 0.244 0.024 0.016
H17 -0.231 -1.711 0.457 -0.025 -0.001 -0.034
H18 -1.557 -2.769 0.964 0.009 0.006 -0.010
H19 -2.717 -0.956 2.064 -0.001 0.000 0.005
H20 -1.651 1.098 2.500 0.008 -0.010 -0.010
H21 0.689 1.948 2.854 -0.001 0.006 0.007
H22 2.736 2.841 1.814 -0.009 -0.005 -0.011
H23 3.201 2.390 -0.599 -0.011 -0.006 0.002
H24 0.854 0.410 -2.801 0.006 0.003 -0.003
H25 -0.465 0.203 -0.878 -0.005 -0.006 -0.011

OCC[C@H](O)[C@@H](O)[C@@H]1CO1:

atom x y z Fx Fy Fz
O1 0.683 -2.439 0.899 -0.022 -0.163 0.029
C2 1.444 -1.416 0.245 0.045 0.160 -0.049
C3 1.259 -0.125 1.013 0.010 0.063 0.001
C4 -0.188 0.317 1.199 -0.011 -0.278 -0.011
O5 -0.900 -0.525 2.099 1.086 -4.432 -0.897
C6 -0.992 0.431 -0.094 0.016 0.025 0.017
O7 -2.316 0.817 0.218 0.005 0.028 -0.059
C8 -0.435 1.468 -1.022 -0.024 0.029 0.014
C9 -0.618 1.353 -2.463 -0.006 0.003 -0.005
O10 0.643 1.034 -1.858 0.024 -0.010 -0.008
H11 0.742 -3.247 0.387 -0.042 -0.003 0.031
H12 1.113 -1.295 -0.787 -0.016 -0.020 0.012
H13 2.501 -1.688 0.236 -0.014 -0.026 0.012
H14 1.808 0.656 0.482 0.020 -0.017 -0.003
H15 1.702 -0.226 2.005 -0.010 0.004 -0.009
H16 -0.193 1.305 1.666 -0.008 0.028 0.025
H17 -0.599 -1.612 1.835 -1.076 4.676 0.868
H18 -0.988 -0.536 -0.613 -0.007 -0.013 -0.007
H19 -2.535 0.346 1.030 0.025 -0.042 0.049
H20 -0.304 2.458 -0.596 -0.002 -0.008 -0.001
H21 -0.613 2.244 -3.075 0.001 -0.001 -0.006
H22 -1.164 0.503 -2.852 0.001 -0.004 -0.004

FC(F)(F)OCCCC1CC1:

atom x y z Fx Fy Fz
F1 -0.423 -3.305 1.896 0.011 0.014 -0.013
C2 -0.421 -2.784 0.662 -0.025 -0.062 0.001
F3 -0.112 -3.746 -0.191 0.000 0.014 0.000
F4 -1.681 -2.400 0.414 0.004 0.013 -0.002
O5 0.458 -1.792 0.519 0.000 0.011 0.011
C6 0.274 -0.678 1.420 -0.074 0.006 -0.083
C7 1.315 0.357 1.066 0.250 0.261 -0.033
C8 1.169 0.927 -0.344 2.445 2.233 -0.487
C9 -0.143 1.627 -0.575 0.320 0.261 0.008
C10 -1.321 0.855 -1.105 0.038 -0.081 -0.073
C11 -0.618 1.856 -1.980 -0.020 -0.025 0.014
H12 0.404 -1.032 2.442 0.022 0.018 -0.006
H13 -0.735 -0.288 1.293 0.018 -0.017 0.017
H14 1.231 1.162 1.799 -0.002 -0.019 -0.014
H15 2.304 -0.086 1.188 0.000 0.002 0.002
H16 1.279 0.123 -1.074 0.237 0.185 -0.073
H17 2.238 1.833 -0.574 -3.226 -2.783 0.681
H18 -0.372 2.416 0.132 0.000 -0.028 -0.008
H19 -1.167 -0.192 -1.321 -0.012 -0.005 -0.012
H20 -2.307 1.103 -0.742 0.003 0.006 0.036
H21 0.001 1.473 -2.778 0.011 -0.002 0.020
H22 -1.128 2.780 -2.202 0.002 0.000 0.010

COC(=O)[C@H]1C[C@H]1/C=C/CN:

atom x y z Fx Fy Fz
C1 3.132 1.450 -1.582 -2.846 -0.159 -2.282
O2 2.854 0.458 -0.586 0.073 0.294 -0.486
C3 1.759 0.706 0.149 -0.235 0.124 0.118
O4 1.060 1.679 -0.010 0.078 -0.098 0.035
C5 1.539 -0.359 1.150 0.038 -0.008 -0.022
C6 0.693 -0.037 2.350 -0.009 0.006 0.002
C7 0.136 -0.951 1.307 -0.029 0.024 -0.002
C8 -0.981 -0.522 0.445 0.051 0.012 0.024
C9 -1.894 -1.366 -0.036 -0.039 -0.029 -0.024
C10 -3.057 -0.979 -0.910 0.004 -0.025 -0.020
N11 -3.191 0.423 -1.264 -0.011 0.004 0.004
H12 3.248 2.426 -1.121 -0.285 0.031 -0.166
H13 2.081 1.505 -2.525 3.395 -0.130 2.993
H14 4.055 1.135 -2.055 -0.196 -0.055 -0.196
H15 2.361 -1.049 1.264 -0.007 0.006 0.004
H16 0.996 -0.454 3.297 0.003 -0.003 0.002
H17 0.292 0.966 2.375 0.002 -0.010 -0.005
H18 0.148 -2.006 1.543 0.005 -0.017 0.001
H19 -1.034 0.533 0.212 -0.005 0.011 -0.003
H20 -1.818 -2.423 0.206 0.001 0.004 -0.001
H21 -3.982 -1.295 -0.423 -0.002 -0.002 0.006
H22 -3.005 -1.557 -1.836 0.004 0.007 0.020
H23 -3.279 0.987 -0.429 -0.006 0.008 0.008
H24 -2.359 0.745 -1.739 0.018 0.006 -0.010

CC(=O)[C@H]1C(=O)N[C@H]1C(C)(C)C:

atom x y z Fx Fy Fz
C1 -0.300 1.018 -2.831 -2.605 -0.907 2.302
C2 0.027 1.534 -1.460 -0.127 -0.063 0.049
O3 1.024 2.179 -1.224 0.048 0.020 -0.021
C4 -0.981 1.265 -0.357 -0.005 -0.008 -0.008
C5 -2.200 0.378 -0.649 0.012 0.003 -0.001
O6 -3.120 0.414 -1.425 -0.001 -0.002 0.004
N7 -1.863 -0.488 0.352 -0.020 -0.004 -0.026
C8 -0.691 0.268 0.822 0.035 -0.002 0.036
C9 0.602 -0.539 0.955 -0.021 0.026 -0.001
C10 1.705 0.385 1.468 -0.013 0.007 0.032
C11 0.336 -1.628 1.997 0.025 -0.044 -0.029
C12 1.029 -1.203 -0.351 -0.017 -0.038 -0.014
H13 0.421 1.278 -3.471 2.736 0.991 -2.435
H14 -1.266 1.413 -3.149 -0.014 -0.029 0.054
H15 -0.409 -0.066 -2.800 -0.045 -0.019 0.037
H16 -1.295 2.237 0.025 -0.001 0.016 0.008
H17 -2.429 -1.183 0.810 0.000 -0.002 0.008
H18 -0.882 0.754 1.782 0.000 -0.003 -0.005
H19 2.629 -0.178 1.598 0.010 0.001 -0.002
H20 1.891 1.203 0.774 0.007 0.004 -0.006
H21 1.434 0.809 2.437 0.002 -0.006 -0.018
H22 1.254 -2.182 2.201 -0.022 0.015 -0.001
H23 -0.014 -1.200 2.936 -0.009 0.015 0.023
H24 -0.408 -2.344 1.642 0.007 0.007 0.004
H25 0.201 -1.749 -0.805 0.020 0.015 0.008
H26 1.828 -1.917 -0.150 -0.002 0.007 -0.003
H27 1.417 -0.482 -1.069 0.000 -0.002 0.005

OB(O)C(O)(O)Cc1ccccc1:

atom x y z Fx Fy Fz
O1 -2.356 2.425 0.547 0.025 -0.028 -0.027
B2 -1.557 1.566 -0.126 0.053 0.057 0.049
O3 -0.518 2.071 -0.829 -0.011 -0.007 -0.001
C4 -1.875 -0.014 -0.109 -0.110 -0.606 0.023
O5 -3.187 -0.142 0.417 0.028 0.116 -0.037
O6 -1.815 -0.583 -1.411 -0.005 0.082 -0.006
C7 -0.900 -0.836 0.738 -0.783 -3.145 -0.518
C8 0.553 -0.639 0.394 -0.163 -0.309 -0.075
C9 1.097 -1.169 -0.778 0.023 0.009 -0.038
C10 2.432 -0.948 -1.100 0.007 0.008 -0.016
C11 3.243 -0.197 -0.254 -0.044 0.009 0.040
C12 2.711 0.330 0.917 0.004 0.002 -0.036
C13 1.375 0.109 1.235 -0.014 0.000 0.051
H14 -3.088 1.947 0.946 -0.021 -0.013 0.009
H15 0.025 1.383 -1.223 0.006 0.000 -0.006
H16 -3.400 -1.079 0.464 0.057 -0.035 0.005
H17 -2.377 -0.063 -1.991 -0.009 0.024 -0.018
H18 -1.068 -0.571 1.781 -0.078 -0.264 0.024
H19 -1.265 -2.200 0.568 1.040 4.104 0.535
H20 0.468 -1.750 -1.438 0.003 -0.003 0.025
H21 2.841 -1.365 -2.009 -0.012 0.000 0.009
H22 4.280 -0.028 -0.504 0.018 0.001 -0.002
H23 3.332 0.913 1.583 -0.009 -0.003 -0.007
H24 0.965 0.527 2.145 -0.003 0.000 0.018